A molecule relaxed and distorted, calculated positions (nm). Atoms in the order of the SMILES, hydrogens last

BCCCl:

Relaxed:
atom	x (nm)	y (nm)	z (nm)
B1	0.0439	0.0832	-0.1192
C2	-0.0108	-0.0379	-0.0379
C3	-0.0181	-0.0178	0.1118
Cl4	-0.0821	-0.1626	0.1958
H5	0.0513	0.0750	-0.2376
H6	0.0787	0.1840	-0.0660
H7	-0.1095	-0.0641	-0.0777
H8	0.0511	-0.1253	-0.0617
H9	0.0798	0.0013	0.1546
H10	-0.0843	0.0642	0.1381

133.2 kJ/mol higher:
atom	x (nm)	y (nm)	z (nm)
B1	0.0428	0.0741	-0.1297
C2	-0.0160	-0.0491	-0.0494
C3	-0.0149	-0.0156	0.1066
Cl4	-0.0789	-0.1591	0.1900
H5	0.0621	0.0748	-0.2344
H6	0.0862	0.1829	-0.0608
H7	-0.1082	-0.0695	-0.0763
H8	0.0524	-0.1255	-0.0689
H9	0.0842	0.0112	0.1590
H10	-0.0957	0.0730	0.1373